Acidities, computed (gas phase, 298.15 K, ±0.03 eV)

**CC(C)(C)c1cccc(S(=O)(=O)NCC#N)c1**

ion formed,atom,deprotonation enthalpy (eV)
CC(C)(C)c1cccc(S(=O)(=O)[N-]CC#N)c1,N,14.373
CC(C)(C)c1cccc(S(=O)(=O)N[CH-]C#N)c1,C,15.205

**CC(C)(C)c1cccc(S(=O)(=O)NCC(N)=O)c1**

ion formed,atom,deprotonation enthalpy (eV)
CC(C)(C)c1cccc(S(=O)(=O)[N-]CC(N)=O)c1,N,14.445
CC(C)(C)c1cccc(S(=O)(=O)NCC([NH-])=O)c1,N,14.793
CC(C)(C)c1cccc(S(=O)(=O)N[CH-]C(N)=O)c1,C,15.338